# Calculated bond dissociation enthalpy by substituent (gas phase, 298.15 K, ±2 kJ/mol)

| substituent | molecule | product | bond dissociation enthalpy (kJ/mol) |
| --- | --- | --- | --- |
| methylthio | CSC1CC(=O)N(C(C)=O)C1 | CSC1[CH]C(=O)N(C(C)=O)C1 + [H] | 390 |
| mercapto | CC(=O)N1CC(S)CC1=O | CC(=O)N1CC(S)[CH]C1=O + [H] | 392 |
| H | CC(=O)N1CCCC1=O | CC(=O)N1CC[CH]C1=O + [H] | 394 |
| aminomethyl | CC(=O)N1CC(CN)CC1=O | CC(=O)N1CC(CN)[CH]C1=O + [H] | 396 |
| benzyl | CC(=O)N1CC(Cc2ccccc2)CC1=O | CC(=O)N1CC(Cc2ccccc2)[CH]C1=O + [H] | 396 |
| phenyl | CC(=O)N1CC(c2ccccc2)CC1=O | CC(=O)N1CC(c2ccccc2)[CH]C1=O + [H] | 396 |
| hydroxymethyl | CC(=O)N1CC(CO)CC1=O | CC(=O)N1CC(CO)[CH]C1=O + [H] | 397 |
| methyl | CC(=O)N1CC(C)CC1=O | CC(=O)N1CC(C)[CH]C1=O + [H] | 397 |
| isopropyl | CC(=O)N1CC(C(C)C)CC1=O | CC(=O)N1CC(C(C)C)[CH]C1=O + [H] | 397 |
| methylsulfonyl | CC(=O)N1CC(S(C)(=O)=O)CC1=O | CC(=O)N1CC(S(C)(=O)=O)[CH]C1=O + [H] | 398 |
| formyl | CC(=O)N1CC(C=O)CC1=O | CC(=O)N1CC(C=O)[CH]C1=O + [H] | 398 |
| carboxy | CC(=O)N1CC(C(=O)O)CC1=O | CC(=O)N1CC(C(=O)O)[CH]C1=O + [H] | 399 |
| chloro | CC(=O)N1CC(Cl)CC1=O | CC(=O)N1CC(Cl)[CH]C1=O + [H] | 399 |
| carbamoyl | CC(=O)N1CC(C(N)=O)CC1=O | CC(=O)N1CC(C(N)=O)[CH]C1=O + [H] | 400 |
| trifluoromethyl | CC(=O)N1CC(C(F)(F)F)CC1=O | CC(=O)N1CC(C(F)(F)F)[CH]C1=O + [H] | 401 |
| amino | CC(=O)N1CC(N)CC1=O | CC(=O)N1CC(N)[CH]C1=O + [H] | 401 |
| methoxycarbonyl | COC(=O)C1CC(=O)N(C(C)=O)C1 | COC(=O)C1[CH]C(=O)N(C(C)=O)C1 + [H] | 402 |
| dimethylamino | CC(=O)N1CC(N(C)C)CC1=O | CC(=O)N1CC(N(C)C)[CH]C1=O + [H] | 403 |
| acetoxy | CC(=O)OC1CC(=O)N(C(C)=O)C1 | CC(=O)OC1[CH]C(=O)N(C(C)=O)C1 + [H] | 405 |
| fluoro | CC(=O)N1CC(F)CC1=O | CC(=O)N1CC(F)[CH]C1=O + [H] | 408 |

| substituent | molecule | product | bond dissociation enthalpy (kJ/mol) |
| --- | --- | --- | --- |
| hydroxy | Oc1cccc2cc(Cl)[nH]c12 | Oc1cccc2c1[N]C(Cl)=C2 + [H] | 358 |
| isopropyl | CC(C)c1cccc2cc(Cl)[nH]c12 | CC(C)c1cccc2c1[N]C(Cl)=C2 + [H] | 367 |
| mercapto | Sc1cccc2cc(Cl)[nH]c12 | Sc1cccc2c1[N]C(Cl)=C2 + [H] | 368 |
| ethyl | CCc1cccc2cc(Cl)[nH]c12 | CCc1cccc2c1[N]C(Cl)=C2 + [H] | 370 |
| vinyl | C=Cc1cccc2cc(Cl)[nH]c12 | C=Cc1cccc2c1[N]C(Cl)=C2 + [H] | 371 |
| methyl | Cc1cccc2cc(Cl)[nH]c12 | Cc1cccc2c1[N]C(Cl)=C2 + [H] | 371 |
| H | Clc1cc2ccccc2[nH]1 | ClC1=Cc2ccccc2[N]1 + [H] | 374 |
| methylthio | CSc1cccc2cc(Cl)[nH]c12 | CSc1cccc2c1[N]C(Cl)=C2 + [H] | 374 |
| benzyl | Clc1cc2cccc(Cc3ccccc3)c2[nH]1 | ClC1=Cc2cccc(Cc3ccccc3)c2[N]1 + [H] | 377 |
| carbamoyl | NC(=O)c1cccc2cc(Cl)[nH]c12 | NC(=O)c1cccc2c1[N]C(Cl)=C2 + [H] | 378 |
| acetoxy | CC(=O)Oc1cccc2cc(Cl)[nH]c12 | CC(=O)Oc1cccc2c1[N]C(Cl)=C2 + [H] | 382 |
| hydroxymethyl | OCc1cccc2cc(Cl)[nH]c12 | OCc1cccc2c1[N]C(Cl)=C2 + [H] | 383 |
| methoxy | COc1cccc2cc(Cl)[nH]c12 | COc1cccc2c1[N]C(Cl)=C2 + [H] | 384 |
| chloro | Clc1cc2cccc(Cl)c2[nH]1 | ClC1=Cc2cccc(Cl)c2[N]1 + [H] | 385 |
| ethynyl | C#Cc1cccc2cc(Cl)[nH]c12 | C#Cc1cccc2c1[N]C(Cl)=C2 + [H] | 387 |
| trifluoromethyl | FC(F)(F)c1cccc2cc(Cl)[nH]c12 | FC(F)(F)c1cccc2c1[N]C(Cl)=C2 + [H] | 394 |
| acetyl | CC(=O)c1cccc2cc(Cl)[nH]c12 | CC(=O)c1cccc2c1[N]C(Cl)=C2 + [H] | 400 |
| methylsulfonyl | CS(=O)(=O)c1cccc2cc(Cl)[nH]c12 | CS(=O)(=O)c1cccc2c1[N]C(Cl)=C2 + [H] | 400 |
| carboxy | O=C(O)c1cccc2cc(Cl)[nH]c12 | O=C(O)c1cccc2c1[N]C(Cl)=C2 + [H] | 412 |
| nitro | O=[N+]([O-])c1cccc2cc(Cl)[nH]c12 | O=[N+]([O-])c1cccc2c1[N]C(Cl)=C2 + [H] | 418 |

| substituent | molecule | product | bond dissociation enthalpy (kJ/mol) |
| --- | --- | --- | --- |
| trimethylsilyl | CC(C)(C)c1ccc([Si](C)(C)C)cc1 | CC(C)(C)c1[c]cc([Si](C)(C)C)cc1 + [H] | 464 |
| methoxy | COc1ccc(C(C)(C)C)cc1 | COc1c[c]c(C(C)(C)C)cc1 + [H] | 464 |
| silyl | CC(C)(C)c1ccc([SiH3])cc1 | CC(C)(C)c1[c]cc([SiH3])cc1 + [H] | 465 |
| aminomethyl | CC(C)(C)c1ccc(CN)cc1 | CC(C)(C)c1[c]cc(CN)cc1 + [H] | 465 |
| amino | CC(C)(C)c1ccc(N)cc1 | CC(C)(C)c1[c]cc(N)cc1 + [H] | 465 |
| cyclopropyl | CC(C)(C)c1ccc(C2CC2)cc1 | CC(C)(C)c1[c]cc(C2CC2)cc1 + [H] | 465 |
| H | CC(C)(C)c1ccccc1 | CC(C)(C)c1[c]cccc1 + [H] | 465 |
| hydroxy | CC(C)(C)c1ccc(O)cc1 | CC(C)(C)c1[c]cc(O)cc1 + [H] | 466 |
| acetamido | CC(=O)Nc1ccc(C(C)(C)C)cc1 | CC(=O)Nc1c[c]c(C(C)(C)C)cc1 + [H] | 466 |
| chloro | CC(C)(C)c1ccc(Cl)cc1 | CC(C)(C)c1[c]cc(Cl)cc1 + [H] | 466 |
| ethynyl | C#Cc1ccc(C(C)(C)C)cc1 | C#Cc1c[c]c(C(C)(C)C)cc1 + [H] | 467 |
| carboxy | CC(C)(C)c1ccc(C(=O)O)cc1 | CC(C)(C)c1[c]cc(C(=O)O)cc1 + [H] | 467 |
| methylsulfonyl | CC(C)(C)c1ccc(S(C)(=O)=O)cc1 | CC(C)(C)c1[c]cc(S(C)(=O)=O)cc1 + [H] | 468 |